## Vibrations of CC(C)(C)n1cc2cccc(/C=C(/F)c3ncn[nH]3)c2n1, C15H16FN5 (calculated, isolated molecules, harmonic)

Harmonic vibrations (cm^-1): 22, 29, 54, 66, 83, 95, 150, 178, 190, 208, 240, 258, 275, 284, 292, 305, 324, 328, 350, 371, 438, 455, 462, 517, 538, 555, 566, 577, 624, 652, 656, 675, 682, 759, 764, 768, 783, 820, 838, 847, 861, 901, 905, 924, 946, 952, 970, 981, 983, 1011, 1029, 1057, 1059, 1067, 1101, 1137, 1146, 1164, 1191, 1220, 1247, 1260, 1272, 1274, 1295, 1307, 1321, 1346, 1361, 1388, 1401, 1404, 1411, 1426, 1434, 1449, 1481, 1487, 1496, 1500, 1503, 1507, 1514, 1532, 1563, 1589, 1608, 1660, 1732, 3042, 3044, 3048, 3122, 3125, 3125, 3134, 3140, 3144, 3163, 3178, 3192, 3208, 3272, 3290, 3391
Zero-point energy: 185.9 kcal/mol
Entropy at 298.15 K (vibrations below 60 cm^-1 counted as 60): 569.3 J/(mol K)
Rotational constants (GHz): 0.401, 0.264, 0.193